## Geometry, computed (isolated molecules, Å, at the energy minimum)

20
C8H12
C -0.81 -1.08 1.51
H -0.67 1.62 -1.88
H 1.50 0.62 -2.62
H 0.75 1.88 2.12
C 0.70 0.13 -0.02
H -0.37 -1.37 -1.19
H 1.25 0.28 2.69
H 1.54 -0.51 0.27
C 0.40 0.88 2.37
H -0.29 0.95 3.21
H 0.61 -0.76 -3.40
C -1.22 -2.17 1.80
H -1.58 -3.14 2.06
C 0.63 -0.02 -2.61
H -1.11 0.87 0.84
H -1.58 0.25 -2.65
C -0.67 0.58 -2.17
C 0.06 -0.38 -1.28
H 1.12 1.13 -0.21
C -0.27 0.24 1.16
SMILES: C#C[C@@H](C)CC1CC1

10
C3H4BrNO
N -0.28 0.23 0.85
H 0.39 0.68 2.72
Br 2.49 0.14 1.43
C 0.04 -0.17 -0.51
H 0.78 0.49 -0.96
H -2.15 -0.08 -0.82
C 0.61 0.39 1.71
C -1.20 -0.19 -1.36
O -1.16 -0.32 -2.56
H 0.48 -1.18 -0.51
SMILES: O=CC/N=C\Br

23
C7H12O3S
H 1.84 -2.00 -1.25
H -3.47 2.38 -0.44
O 0.44 -2.10 1.55
H 1.92 -0.06 1.22
O -1.08 1.91 -2.04
C -2.64 1.94 0.09
H 0.34 1.81 1.65
S -1.72 0.95 -1.10
C 0.79 -0.22 -0.65
C 0.89 -1.72 -0.80
C 0.75 -2.52 0.47
H 0.54 2.37 -0.04
H 0.12 -2.09 -1.49
H 0.87 -4.28 1.09
C 0.51 1.50 0.62
O 0.99 -3.83 0.24
C 1.69 0.54 0.35
H -0.88 -0.21 0.80
H 0.89 0.24 -1.63
C -0.43 0.42 0.05
H -3.00 1.29 0.89
H -1.98 2.71 0.48
H 2.61 0.98 -0.06
SMILES: C[S@@](=O)[C@@H]1CC[C@H]1CC(=O)O

23
C7H12O3S
C -0.66 0.76 1.59
H -2.72 -0.09 1.16
H -0.17 0.54 2.53
O 1.34 1.57 -1.83
C -0.13 -2.35 -0.89
O -0.10 -3.32 -1.82
H 2.84 1.43 0.53
H -1.63 0.77 -0.86
C 2.19 2.31 0.57
C -0.88 -1.15 -1.39
H 0.99 -0.13 0.41
H -1.84 -1.50 -1.76
C 0.17 0.58 0.31
C -1.66 -0.29 1.03
H -0.33 -0.77 -2.25
C -1.06 -0.04 -0.38
S 0.80 2.04 -0.53
O 0.40 -2.48 0.19
H 1.83 2.49 1.58
H 2.73 3.19 0.21
H 0.41 -4.05 -1.44
H -1.42 -1.28 1.39
H -1.11 1.75 1.64
SMILES: C[S@@](=O)[C@H]1CC[C@@H]1CC(=O)O

23
C7H12O3S
H -2.12 -0.61 1.64
O 0.56 1.48 -2.53
O -0.08 3.45 -1.73
H 0.94 0.64 -2.20
H -0.37 -3.25 0.30
C -0.38 1.05 0.46
H 1.00 -3.61 -0.78
S 0.93 -1.32 -0.24
H -0.71 -1.62 2.01
H -0.79 1.26 2.67
C 0.38 2.36 -1.53
H 0.72 0.41 2.24
H 1.69 1.32 -0.15
O 1.46 -0.85 -1.56
C -0.31 0.61 1.93
C 0.19 -2.92 -0.57
H 0.88 2.77 0.47
C 0.75 1.88 -0.14
H -1.33 1.56 0.28
C -0.61 -0.44 0.08
H -1.29 -0.67 -0.74
H -0.46 -2.81 -1.44
C -1.04 -0.69 1.54
SMILES: C[S@@](=O)[C@H]1CC[C@H]1CC(=O)O

21
C6H10N4O
C 1.95 0.57 -0.39
C -0.83 -0.70 1.98
C -0.19 1.82 -0.02
C 0.42 0.00 1.52
H -1.23 1.77 0.30
C -0.21 -0.53 -0.83
H -0.89 -0.65 3.07
H -0.76 -1.75 1.68
N 0.14 -1.84 -0.90
H -0.17 2.20 -1.04
O 1.32 0.26 2.28
H -1.72 -0.28 1.52
H -2.20 -1.59 -2.85
C 0.49 0.45 0.05
H 2.44 -0.40 -0.35
N -0.67 -2.39 -1.76
H 2.48 1.25 0.28
N -1.24 -0.25 -1.62
H 0.34 2.52 0.63
H 2.00 0.95 -1.40
N -1.47 -1.43 -2.17
SMILES: CC(=O)C(C)(C)c1nn[nH]n1